Reaction enthalpies from bond strengths, computed (gas phase, 298.15 K, bond dissociation enthalpies in kJ/mol, machine-learned potential, ±2 kJ/mol):

CC(=O)COC(=O)C(N)C#N + S (hydrogen sulfide) -> N#CC(N)C(=O)OCS + CC=O (acetaldehyde)
Broken: C-C in CC(=O)COC(=O)C(N)C#N 345.6, S-H in S (hydrogen sulfide) 380.5
Formed: C-S in N#CC(N)C(=O)OCS 313.5, C-H in CC=O (acetaldehyde) 372.9
ΔH = 726.1 - 686.4 = 39.7 kJ/mol